# Bonds broken and formed, computed (isolated molecules, 298.15 K, bond dissociation enthalpies in kJ/mol, ±1.9 kJ/mol)

NNc1ccn[nH]1 + C (methane) -> CN(N)c1ccn[nH]1 + [H][H] (hydrogen); broken N-H in NNc1ccn[nH]1 305.5, C-H in C (methane) 438.0; formed N-C in CN(N)c1ccn[nH]1 246.3, H-H in [H][H] (hydrogen) 435.4; ΔH 743.5 - 681.7 = 61.8 kJ/mol

NNc1cnc[nH]1 + N (ammonia) -> NN (hydrazine) + Nc1cnc[nH]1; broken N-N in NNc1cnc[nH]1 181.5, N-H in N (ammonia) 448.6; formed N-N in NN (hydrazine) 273.5, N-H in Nc1cnc[nH]1 335.3; ΔH 630.1 - 608.8 = 21.3 kJ/mol